# Reaction thermochemistry (calculated, gas phase, 298.15 K, ±0.02 eV)

reaction: ΔH (eV) | ΔG (eV)
CCCC#CCSC + methane (C) ⇌ CC#CCSC + propane (CCC): 0.129 | 0.027
CCCC#CCSC + methane (C) ⇌ C#CCSC + butane (CCCC): 0.317 | 0.258